# Bonds broken and formed, computed (gas phase, 298.15 K, bond dissociation enthalpies in kJ/mol, ±2 kJ/mol)

NC(CC1CO1)c1ccccc1 + C → Cc1ccccc1 + NCCC1CO1; broken C-C in NC(CC1CO1)c1ccccc1 397, C-H in C 438; formed C-C in Cc1ccccc1 431, C-H in NCCC1CO1 379; ΔH 835 - 810 = 25 kJ/mol

CC(=O)OCC(=O)[Si](C)(C)C + Cl → CC(=O)OCl + CC(=O)[Si](C)(C)C; broken O-C in CC(=O)OCC(=O)[Si](C)(C)C 337, Cl-H in Cl 431; formed O-Cl in CC(=O)OCl 197, C-H in CC(=O)[Si](C)(C)C 395; ΔH 768 - 592 = 176 kJ/mol

C=CC(COC)NC=COC + F → C=CC(F)COC + COC=CN; broken C-N in C=CC(COC)NC=COC 225, F-H in F 570; formed C-F in C=CC(F)COC 416, N-H in COC=CN 349; ΔH 795 - 765 = 30 kJ/mol

CC(=O)NCNC(=O)CC(N)=O + OO → CC(=O)NCNC(=O)CO + NC(=O)O; broken C-C in CC(=O)NCNC(=O)CC(N)=O 357, O-O in OO 210; formed C-O in CC(=O)NCNC(=O)CO 383, C-O in NC(=O)O 457; ΔH 567 - 840 = -273 kJ/mol